**Isomers of C4H5BrN2O2S, computed (gas phase, 298.15 K, from a machine-learned potential, ±1.9 kJ/mol)**

| isomer | relative enthalpy (kJ/mol) |
| --- | --- |
| CS(=O)(=O)c1c[nH]c(Br)n1 | 0.0 |
| CS(=O)(=O)c1nc(Br)c[nH]1 | 10.6 |
| CS(=O)(=O)c1ncc(Br)[nH]1 | 15.9 |
| CS(=O)(=O)c1cc(Br)n[nH]1 | 53.3 |
| CS(=O)(=O)c1cc(Br)[nH]n1 | 59.9 |